Conformers (calculated, gas phase, atoms numbered as in the SMILES, hydrogens last, ±0.4 kJ/mol):

**C=C(OCC[N+](=O)[O-])N1CC[C@H]2[C@@H](CN)[C@H]21**

conformer: shape | ΔE (kJ/mol)
- 1: C1-C2-O3-C4 16°; C2-O3-C4-C5 71°; O3-C4-C5-N6 57°; C4-C5-N6-O7 64°; C1-C2-N9-C10 -155° | 0.0
- 2: C1-C2-O3-C4 -11°; C2-O3-C4-C5 -168°; O3-C4-C5-N6 61°; C4-C5-N6-O7 -127°; C1-C2-N9-C10 17° | 2.1
- 3: C1-C2-O3-C4 10°; C2-O3-C4-C5 172°; O3-C4-C5-N6 -63°; C4-C5-N6-O7 -45°; C1-C2-N9-C10 -2° | 8.3
- 4: C1-C2-O3-C4 -1°; C2-O3-C4-C5 -81°; O3-C4-C5-N6 173°; C4-C5-N6-O7 -73°; C1-C2-N9-C10 0° | 12.4

**C=C(OCNC(C)=O)OCc1cccs1**

- 1: C1-C2-O3-C4 -149°; C2-O3-C4-N5 -82°; O3-C4-N5-C6 -95°; C4-N5-C6-C7 175°; C1-C2-O9-C10 0° | 0.0
- 2: C1-C2-O3-C4 146°; C2-O3-C4-N5 -47°; O3-C4-N5-C6 -64°; C4-N5-C6-C7 -16°; C1-C2-O9-C10 -25° | 3.7
- 3: C1-C2-O3-C4 150°; C2-O3-C4-N5 -56°; O3-C4-N5-C6 -71°; C4-N5-C6-C7 -11°; C1-C2-O9-C10 -11° | 3.9
- 4: C1-C2-O3-C4 -8°; C2-O3-C4-N5 -166°; O3-C4-N5-C6 78°; C4-N5-C6-C7 16°; C1-C2-O9-C10 155° | 5.6
- 5: C1-C2-O3-C4 -122°; C2-O3-C4-N5 -89°; O3-C4-N5-C6 -97°; C4-N5-C6-C7 179°; C1-C2-O9-C10 -109° | 13.4

**C=C(OCOCN1CCCCC1)c1[nH]c(S)nc1[P@](C)CN**

- 1: C1-C2-O3-C4 -104°; C2-O3-C4-O5 -105°; O3-C4-O5-C6 -74°; C4-O5-C6-N7 -178°; O5-C6-N7-C8 64°; C6 on N7 equatorial; hydrogen bond N14-H···O5 1.90 Å | 0.0
- 2: C1-C2-O3-C4 -1°; C2-O3-C4-O5 -177°; O3-C4-O5-C6 75°; C4-O5-C6-N7 65°; O5-C6-N7-C8 -154°; C6 on N7 axial; hydrogen bond N22-H···N17 2.22 Å | 13.8
- 3: C1-C2-O3-C4 -90°; C2-O3-C4-O5 -170°; O3-C4-O5-C6 -68°; C4-O5-C6-N7 -61°; O5-C6-N7-C8 149°; C6 on N7 axial; hydrogen bond N22-H···N17 2.28 Å | 24.5
- 4: C1-C2-O3-C4 -3°; C2-O3-C4-O5 -176°; O3-C4-O5-C6 -177°; C4-O5-C6-N7 177°; O5-C6-N7-C8 -69°; C6 on N7 equatorial; hydrogen bond N22-H···N17 2.23 Å | 27.0
- 5: C1-C2-O3-C4 68°; C2-O3-C4-O5 68°; O3-C4-O5-C6 -147°; C4-O5-C6-N7 148°; O5-C6-N7-C8 64°; C6 on N7 equatorial; hydrogen bond N14-H···O5 2.04 Å | 28.2

**C=C(OCc1cccc(S)c1)c1n[nH]cc1F**

- 1: C1-C2-O3-C4 1°; C2-O3-C4-C5 178°; O3-C4-C5-C6 171°; C8-C9-S10-H25 -180°; C1-C2-C12-N13 10° | 0.0
- 2: C1-C2-O3-C4 2°; C2-O3-C4-C5 178°; O3-C4-C5-C6 167°; C8-C9-S10-H25 -178°; C1-C2-C12-N13 -174° | 1.2
- 3: C1-C2-O3-C4 3°; C2-O3-C4-C5 176°; O3-C4-C5-C6 -22°; C8-C9-S10-H25 5°; C1-C2-C12-N13 13° | 2.4
- 4: C1-C2-O3-C4 3°; C2-O3-C4-C5 176°; O3-C4-C5-C6 -23°; C8-C9-S10-H25 180°; C1-C2-C12-N13 16° | 2.7

**C=C(OP(C)C)[C@]1(F)C[C@H](C/C=N/O)SN1C(F)(F)F**

- 1: C1-C2-O3-P4 -90°; C2-O3-P4-C5 -130°; C1-C2-C7-F8 2°; C9-C10-C11-C12 -61°; C10-C11-C12-N13 -122° | 0.0
- 2: C1-C2-O3-P4 -21°; C2-O3-P4-C5 -159°; C1-C2-C7-F8 -15°; C9-C10-C11-C12 68°; C10-C11-C12-N13 4° | 0.8
- 3: C1-C2-O3-P4 -21°; C2-O3-P4-C5 -162°; C1-C2-C7-F8 1°; C9-C10-C11-C12 -60°; C10-C11-C12-N13 -122° | 1.6
- 4: C1-C2-O3-P4 -23°; C2-O3-P4-C5 103°; C1-C2-C7-F8 -15°; C9-C10-C11-C12 63°; C10-C11-C12-N13 -113° | 1.7
- 5: C1-C2-O3-P4 3°; C2-O3-P4-C5 174°; C1-C2-C7-F8 0°; C9-C10-C11-C12 -176°; C10-C11-C12-N13 116° | 4.5

**C=C(OP(C)C)[C@]1(F)C[C@H](C/C=N\O)SN1C(F)(F)F**

- 1: C1-C2-O3-P4 -27°; C2-O3-P4-C5 -83°; C1-C2-C7-F8 1°; C9-C10-C11-C12 68°; C10-C11-C12-N13 -98° | 0.0
- 2: C1-C2-O3-P4 -89°; C2-O3-P4-C5 -130°; C1-C2-C7-F8 3°; C9-C10-C11-C12 70°; C10-C11-C12-N13 -96° | 0.4
- 3: C1-C2-O3-P4 -12°; C2-O3-P4-C5 -83°; C1-C2-C7-F8 2°; C9-C10-C11-C12 -180°; C10-C11-C12-N13 174° | 0.9
- 4: C1-C2-O3-P4 -87°; C2-O3-P4-C5 131°; C1-C2-C7-F8 3°; C9-C10-C11-C12 -178°; C10-C11-C12-N13 -78° | 1.4
- 5: C1-C2-O3-P4 -45°; C2-O3-P4-C5 161°; C1-C2-C7-F8 1°; C9-C10-C11-C12 -177°; C10-C11-C12-N13 -79° | 1.6